## Conformers, calculated (gas phase, atoms numbered as in the SMILES, hydrogens last, ±0.4 kJ/mol)

### O=C(Nc1cn[nH]n1)[C@@H](Oc1ccccc1)C(=O)NC1CCCC1

conformer: shape | relative energy (kJ/mol)
1: O1-C2-N3-C4 -1°; C2-N3-C4-C5 4°; O1-C2-C9-O10 13°; C2-C9-O10-C11 -91°; C9-O10-C11-C12 -69°; hydrogen bond N3-H···O18 1.94 Å | 0.0
2: O1-C2-N3-C4 0°; C2-N3-C4-C5 0°; O1-C2-C9-O10 175°; C2-C9-O10-C11 -156°; C9-O10-C11-C12 171°; hydrogen bond N19-H···O1 2.06 Å | 0.2
3: O1-C2-N3-C4 0°; C2-N3-C4-C5 0°; O1-C2-C9-O10 25°; C2-C9-O10-C11 60°; C9-O10-C11-C12 9°; hydrogen bond N3-H···O18 1.83 Å | 0.6
4: O1-C2-N3-C4 0°; C2-N3-C4-C5 0°; O1-C2-C9-O10 24°; C2-C9-O10-C11 59°; C9-O10-C11-C12 -172°; hydrogen bond N3-H···O18 1.84 Å | 1.2
5: O1-C2-N3-C4 0°; C2-N3-C4-C5 2°; O1-C2-C9-O10 -180°; C2-C9-O10-C11 -172°; C9-O10-C11-C12 1° | 6.3

### O=C(Nc1cn[nH]n1)[C@@]1(Br)CCC[C@@H]2NCCC[C@H]21

1: O1-C2-N3-C4 -1°; C2-N3-C4-C5 1°; O1-C2-C9-Br10 -171° | 0.0
2: O1-C2-N3-C4 -2°; C2-N3-C4-C5 3°; O1-C2-C9-Br10 -170° | 1.3
3: O1-C2-N3-C4 0°; C2-N3-C4-C5 2°; O1-C2-C9-Br10 144° | 10.5

### O=C(Nc1cn[nH]n1)[C@@]12CC[C@@H]3CCNC[C@@]31CCOC2

1: O1-C2-N3-C4 -2°; C2-N3-C4-C5 6°; O1-C2-C9-C10 -23°; C2 on C9 axial; C10 on C9 equatorial; C16 on C17 axial; C12 on C17 equatorial; C11 on C12 axial; C18 on C17 axial; C9 on C17 equatorial; hydrogen bond N3-H···O20 1.84 Å | 0.0
2: O1-C2-N3-C4 -1°; C2-N3-C4-C5 -2°; O1-C2-C9-C10 -109°; C2 on C9 axial; C10 on C9 equatorial; C16 on C17 axial; C12 on C17 equatorial; C11 on C12 axial; C18 on C17 axial; C9 on C17 equatorial | 16.4
3: O1-C2-N3-C4 -2°; C2-N3-C4-C5 -174°; O1-C2-C9-C10 -24°; C2 on C9 axial; C10 on C9 equatorial; C16 on C17 axial; C12 on C17 equatorial; C11 on C12 axial; C18 on C17 axial; C9 on C17 equatorial; hydrogen bond N3-H···O20 1.81 Å | 20.8
4: O1-C2-N3-C4 -2°; C2-N3-C4-C5 6°; O1-C2-C9-C10 -24°; hydrogen bond N3-H···O20 1.84 Å | 21.6
5: O1-C2-N3-C4 -2°; C2-N3-C4-C5 6°; O1-C2-C9-C10 -29°; hydrogen bond N3-H···O20 1.85 Å | 22.7

### O=C(Nc1cn[nH]n1)[C@@]12CC[C@H]3CCNC[C@@]31CCOC2

1: O1-C2-N3-C4 1°; C2-N3-C4-C5 -1°; O1-C2-C9-C10 -83° | 0.0
2: O1-C2-N3-C4 -5°; C2-N3-C4-C5 9°; O1-C2-C9-C10 -37°; hydrogen bond N3-H···O20 1.86 Å | 0.2
3: O1-C2-N3-C4 -3°; C2-N3-C4-C5 2°; O1-C2-C9-C10 -89°; C2 on C9 axial; C10 on C9 equatorial; C16 on C17 axial; C12 on C17 equatorial; C11 on C12 equatorial; C18 on C17 axial; C9 on C17 equatorial | 1.0

### O=C(Nc1cn[nH]n1)[C@@]12CC[C@H]3CCNC[C@]31CCOC2

1: O1-C2-N3-C4 -3°; C2-N3-C4-C5 9°; O1-C2-C9-C10 45°; C2 on C9 equatorial; C10 on C9 axial; C16 on C17 axial; C12 on C17 equatorial; C11 on C12 equatorial; C18 on C17 equatorial; C9 on C17 axial; hydrogen bond N3-H···N15 1.72 Å | 0.0
2: O1-C2-N3-C4 10°; C2-N3-C4-C5 -8°; O1-C2-C9-C10 158° | 8.4
3: O1-C2-N3-C4 8°; C2-N3-C4-C5 -16°; O1-C2-C9-C10 119°; hydrogen bond N3-H···N15 1.92 Å | 12.8
4: O1-C2-N3-C4 -6°; C2-N3-C4-C5 8°; O1-C2-C9-C10 -20°; hydrogen bond N3-H···O20 1.97 Å | 12.9
5: O1-C2-N3-C4 -7°; C2-N3-C4-C5 9°; O1-C2-C9-C10 -12° | 18.0

### O=C(Nc1cn[nH]n1)[C@@H]1C[C@H]2CCCC[C@@H]21

1: O1-C2-N3-C4 4°; C2-N3-C4-C5 -3°; O1-C2-C9-C10 7°; C10 on C11 equatorial; C9 on C16 equatorial | 0.0
2: O1-C2-N3-C4 2°; C2-N3-C4-C5 0°; O1-C2-C9-C10 122°; C10 on C11 equatorial; C9 on C16 equatorial | 7.4
3: O1-C2-N3-C4 -176°; C2-N3-C4-C5 -21°; O1-C2-C9-C10 4°; C10 on C11 equatorial; C9 on C16 equatorial | 12.4
4: O1-C2-N3-C4 1°; C2-N3-C4-C5 1°; O1-C2-C9-C10 16° | 16.9